**Bond dissociation enthalpies, computed (gas phase, 298.15 K, from a machine-learned potential, ±0.6 kcal/mol)**

C=CC=C(CC=C)C(=O)SC:

bond: radicals formed | bond dissociation enthalpy (kcal/mol)
C-C: vinyl radical ([CH]=C) + [CH]=C(CC=C)C(=O)SC | 116.5
C-H: [CH]=CC=C(CC=C)C(=O)SC + hydrogen atom ([H]) | 112.0
C-H: [CH]=CCC(=CC=C)C(=O)SC + hydrogen atom ([H]) | 111.2
C-H: C=[C]CC(=CC=C)C(=O)SC + hydrogen atom ([H]) | 107.9
C-H: C=C[C]=C(CC=C)C(=O)SC + hydrogen atom ([H]) | 101.4
C-H: C=[C]C=C(CC=C)C(=O)SC + hydrogen atom ([H]) | 96.5
C-H: [CH2]SC(=O)C(=CC=C)CC=C + hydrogen atom ([H]) | 95.3
C-C: C=CC=[C]CC=C + CS[C]=O | 93.6
C-C: C=CC=[C]C(=O)SC + allyl radical ([CH2]C=C) | 87.4
C-C: [CH2]C(=CC=C)C(=O)SC + vinyl radical ([CH]=C) | 83.8
C-H: C=C[CH]C(=CC=C)C(=O)SC + hydrogen atom ([H]) | 77.2
C-S: C=CC=C(CC=C)C(=O)[S] + methyl radical ([CH3]) | 76.7
C-S: C=CC=C([C]=O)CC=C + C[S] | 74.1

C=CC=C(CC=C)C(=O)c1ccco1:

C-H: C=CC=C(CC=C)C(=O)c1[c]cco1 + hydrogen atom ([H]) | 121.1
C-H: C=CC=C(CC=C)C(=O)c1c[c]co1 + hydrogen atom ([H]) | 120.2
C-H: C=CC=C(CC=C)C(=O)c1cc[c]o1 + hydrogen atom ([H]) | 119.5
C-C: vinyl radical ([CH]=C) + [CH]=C(CC=C)C(=O)c1ccco1 | 116.0
C-H: [CH]=CC=C(CC=C)C(=O)c1ccco1 + hydrogen atom ([H]) | 111.9
C-H: [CH]=CCC(=CC=C)C(=O)c1ccco1 + hydrogen atom ([H]) | 111.0
C-H: C=[C]CC(=CC=C)C(=O)c1ccco1 + hydrogen atom ([H]) | 107.8
C-C: C=CC=C([C]=O)CC=C + [c]1ccco1 | 104.1
C-H: C=C[C]=C(CC=C)C(=O)c1ccco1 + hydrogen atom ([H]) | 101.1
C-H: C=[C]C=C(CC=C)C(=O)c1ccco1 + hydrogen atom ([H]) | 96.1
C-C: C=CC=[C]CC=C + O=[C]c1ccco1 | 95.0
C-C: C=CC=[C]C(=O)c1ccco1 + allyl radical ([CH2]C=C) | 85.7
C-C: [CH2]C(=CC=C)C(=O)c1ccco1 + vinyl radical ([CH]=C) | 84.1
C-H: C=C[CH]C(=CC=C)C(=O)c1ccco1 + hydrogen atom ([H]) | 82.3